# Deprotonation enthalpies of C=COC(Br)C=CCN (calculated, gas phase, 298.15 K, machine-learned potential, ±0.02 eV)

ion formed	atom	deprotonation enthalpy (eV)
C=COC(Br)C=CC[NH-]	N	16.611